Conformers (calculated, gas phase, atoms numbered as in the SMILES, hydrogens last, machine-learned potential, ±0.4 kJ/mol):

**CC(=O)OC(=O)CC(=O)C(C)C**

conformer,shape,ΔE (kJ/mol)
1,C1-C2-O4-C5 -156°; C2-O4-C5-O6 -163°; O4-C5-C7-C8 48°; C5-C7-C8-O9 4°; C7-C8-C10-C11 -151°,0.0
2,C1-C2-O4-C5 -161°; C2-O4-C5-O6 -164°; O4-C5-C7-C8 46°; C5-C7-C8-O9 22°; C7-C8-C10-C11 178°,1.1
3,C1-C2-O4-C5 155°; C2-O4-C5-O6 161°; O4-C5-C7-C8 -54°; C5-C7-C8-O9 25°; C7-C8-C10-C11 -59°,1.7
4,C1-C2-O4-C5 41°; C2-O4-C5-O6 20°; O4-C5-C7-C8 77°; C5-C7-C8-O9 9°; C7-C8-C10-C11 -153°,3.0
5,C1-C2-O4-C5 39°; C2-O4-C5-O6 20°; O4-C5-C7-C8 85°; C5-C7-C8-O9 -6°; C7-C8-C10-C11 62°,4.4

**C[Si](C)(C)O/N=C\NS(=O)(=O)c1cocn1**

conformer,shape,ΔE (kJ/mol)
1,C1-Si2-O5-N6 -61°; Si2-O5-N6-C7 178°; N6-C7-N8-S9 -164°; C7-N8-S9-O10 -35°; N8-S9-C12-C13 119°,0.0
2,C1-Si2-O5-N6 61°; Si2-O5-N6-C7 179°; N6-C7-N8-S9 -166°; C7-N8-S9-O10 -168°; N8-S9-C12-C13 122°,0.0
3,C1-Si2-O5-N6 179°; Si2-O5-N6-C7 177°; N6-C7-N8-S9 162°; C7-N8-S9-O10 35°; N8-S9-C12-C13 120°,0.5
4,C1-Si2-O5-N6 -59°; Si2-O5-N6-C7 179°; N6-C7-N8-S9 162°; C7-N8-S9-O10 37°; N8-S9-C12-C13 120°,0.5
5,C1-Si2-O5-N6 60°; Si2-O5-N6-C7 176°; N6-C7-N8-S9 164°; C7-N8-S9-O10 35°; N8-S9-C12-C13 120°,0.6

**C=C[C@@H]1C[C@@H]1c1ccc(OC)cc1**

conformer,shape,ΔE (kJ/mol)
1,C1-C2-C3-C4 -146°; C4-C5-C6-C7 -148°; C8-C9-O10-C11 179°,0.0
2,C1-C2-C3-C4 -146°; C4-C5-C6-C7 -141°; C8-C9-O10-C11 -1°,0.3

**C=C[C@@H]1C[C@H]1c1ccc(OC)cc1**

conformer,shape,ΔE (kJ/mol)
1,C1-C2-C3-C4 -145°; C4-C5-C6-C7 -38°; C8-C9-O10-C11 -1°,0.0
2,C1-C2-C3-C4 -145°; C4-C5-C6-C7 -54°; C8-C9-O10-C11 179°,0.5
3,C1-C2-C3-C4 -15°; C4-C5-C6-C7 -149°; C8-C9-O10-C11 1°,1.5
4,C1-C2-C3-C4 -17°; C4-C5-C6-C7 120°; C8-C9-O10-C11 -1°,5.4
5,C1-C2-C3-C4 -17°; C4-C5-C6-C7 120°; C8-C9-O10-C11 -180°,5.6

**C#CC[C@@H](O)/C=C/C(=O)C#CC**

conformer,shape,ΔE (kJ/mol)
1,C2-C3-C4-O5 59°; C3-C4-O5-H17 -54°; C3-C4-C6-C7 -119°; C6-C7-C8-O9 -179°,0.0
2,C2-C3-C4-O5 -60°; C3-C4-O5-H17 55°; C3-C4-C6-C7 -129°; C6-C7-C8-O9 180°,1.2
3,C2-C3-C4-O5 57°; C3-C4-O5-H17 -52°; C3-C4-C6-C7 105°; C6-C7-C8-O9 179°,2.3
4,C2-C3-C4-O5 58°; C3-C4-O5-H17 -54°; C3-C4-C6-C7 -120°; C6-C7-C8-O9 0°,2.9
5,C2-C3-C4-O5 -59°; C3-C4-O5-H17 53°; C3-C4-C6-C7 114°; C6-C7-C8-O9 178°,4.0

**C#CC[C@@H](O)/C=C\C(=O)C#CC**

conformer,shape,ΔE (kJ/mol)
1,C2-C3-C4-O5 179°; C3-C4-O5-H17 -168°; C3-C4-C6-C7 172°; C6-C7-C8-O9 18°; hydrogen bond O5-H···O9 1.95 Å,0.0
2,C2-C3-C4-O5 179°; C3-C4-O5-H17 -168°; C3-C4-C6-C7 172°; C6-C7-C8-O9 18°; hydrogen bond O5-H···O9 1.95 Å,0.0
3,C2-C3-C4-O5 180°; C3-C4-O5-H17 -168°; C3-C4-C6-C7 171°; C6-C7-C8-O9 19°; hydrogen bond O5-H···O9 1.96 Å,0.0
4,C2-C3-C4-O5 56°; C3-C4-O5-H17 -54°; C3-C4-C6-C7 84°; C6-C7-C8-O9 -15°,2.1
5,C2-C3-C4-O5 174°; C3-C4-O5-H17 66°; C3-C4-C6-C7 -80°; C6-C7-C8-O9 -3°; hydrogen bond O5-H···O9 1.81 Å,4.5